Computed heats of reaction (isolated molecules, 298.15 K, from a machine-learned potential, ±0.03 eV):

reaction: ΔH (eV); ΔG (eV)
CSCC1CCCS1 + hydrogen peroxide (OO) → CS(=O)CC1CCCS1 + water (O): -2.250; -2.191
CSCC1CCCS1 + methane (C) → CC1CCCS1 + dimethyl sulfide (CSC): 0.166; 0.088
CSCC1CCCS1 + hydrogen peroxide (OO) → CSCC1CCCS1=O + water (O): -2.219; -2.165
CSCC1CCCS1 + chlorine (ClCl) → ClCSCC1CCCS1 + hydrogen chloride (Cl): -1.177; -1.144
CSCC1CCCS1 + chlorine (ClCl) → CSCC1CCC(Cl)S1 + hydrogen chloride (Cl): -1.279; -1.252
CSCOC(=O)C1CC1 + chlorine (ClCl) → CSCOC(=O)C1CC1Cl + hydrogen chloride (Cl): -1.175; -1.149
CSCOC(=O)C1CC1 + hydrogen peroxide (OO) → CS(=O)COC(=O)C1CC1 + water (O): -2.154; -2.082
CSCOC(=O)C1CC1 + water (O) → CSCO + carboxycyclopropane (O=C(O)C1CC1): 0.061; 0.002
CSCOC(=O)C1CC1 + methane (C) → methylcyclopropane (CC1CC1) + CSCOC=O: 0.531; 0.439
CSCOC(=O)C1CC1 + chlorine (ClCl) → O=C(OCSCCl)C1CC1 + hydrogen chloride (Cl): -1.174; -1.129
CSCOC(=O)C1CC1 + hydrogen ([H][H]) → CSCOC(=O)C(C)C: -1.562; -1.214
CSCOC(=O)C1CC1 + hydrogen ([H][H]) → CCCC(=O)OCSC: -1.514; -1.164
CSCOc1nnno1 + hydrogen peroxide (OO) → CS(=O)COc1nnno1 + water (O): -2.020; -1.942
CSCOc1nnno1 + chlorine (ClCl) → ClCSCOc1nnno1 + hydrogen chloride (Cl): -1.153; -1.111
CSCOc1nnno1 + chlorine (ClCl) → CSC(Cl)Oc1nnno1 + hydrogen chloride (Cl): -1.107; -1.079